Reaction thermochemistry (calculated, isolated molecules, 298.15 K, from a machine-learned potential, ±3 kJ/mol):

reaction	type	heat of reaction (kJ/mol)
NC1CN(C=O)CCO1 + chlorine (ClCl) ⇌ NC1CN(C=O)C(Cl)CO1 + hydrogen chloride (Cl)	chlorination of a saturated carbon	-127.6
NC1CN(C=O)CCO1 + hydrogen peroxide (OO) ⇌ NC1CN(C(=O)O)CCO1 + water (O)	oxidation of the C(=O)-H group with hydrogen peroxide	-342.6